Enthalpies of homolysis of FC1C=CC(Br)C=C1 (calculated, isolated molecules, 298.15 K, some bonds left out, machine-learned potential, ±0.5 kcal/mol)

bond	radicals formed	enthalpy of homolysis (kcal/mol)
C-Br	FC1C=C[CH]C=C1 + bromine atom ([Br])	47.1
C-H	FC1C=C[C](Br)C=C1 + hydrogen atom ([H])	77.1
C-H	FC1C=[C]C(Br)C=C1 + hydrogen atom ([H])	112.0
C-H	FC1[C]=CC(Br)C=C1 + hydrogen atom ([H])	112.1